Geometry (calculated, isolated molecules, Å, at the energy minimum):

26
C11H12N2O
C 1.873 -0.526 -0.621
H 2.781 -0.855 -1.117
H 0.172 1.397 0.642
C 0.792 -0.315 -1.397
H -2.033 2.412 1.106
C 3.355 -0.497 1.250
H 0.915 -0.577 -2.440
C -3.011 1.412 -0.523
O 1.255 -2.533 1.528
N -5.325 2.471 -0.031
H -3.705 0.307 -2.228
H -1.496 -0.687 -2.702
C -1.913 1.721 0.284
N 1.985 -0.379 0.766
H 0.953 -2.858 0.676
H 3.983 0.223 0.731
C -0.509 0.260 -1.047
C -2.857 0.538 -1.600
C -4.290 1.997 -0.251
H 3.376 -0.265 2.313
C -0.679 1.148 0.024
H 1.163 -0.841 2.599
H 3.761 -1.502 1.106
C -1.615 -0.021 -1.859
C 1.040 -1.133 1.559
H 0.030 -0.895 1.234
SMILES: CN(/C=C\c1ccc(C#N)cc1)CO